# Effects of one substituent, calculated (gas phase, 298.15 K, machine-learned potential, ±0.6 kcal/mol)

## Bond dissociation enthalpy

substituent: molecule; product; bond dissociation enthalpy (kcal/mol)
2-thienyl: CC(=O)CCC(Br)c1cccs1; [CH2]CC(C)=O + Br[CH]c1cccs1; 77.3
4-methoxyphenyl: COc1ccc(C(Br)CCC(C)=O)cc1; COc1ccc([CH]Br)cc1 + [CH2]CC(C)=O; 79.5
mercapto: CC(=O)CCC(S)Br; [CH2]CC(C)=O + S[CH]Br; 85.5
methyl: CC(=O)CCC(C)Br; [CH2]CC(C)=O + C[CH]Br; 90.5
aminomethyl: CC(=O)CCC(Br)CN; [CH2]CC(C)=O + NC[CH]Br; 90.8
H: CC(=O)CCCBr; [CH2]CC(C)=O + [CH2]Br; 90.9

substituent: molecule; product; bond dissociation enthalpy (kcal/mol)
dimethylamino: CN(C)CC(=O)c1cccc(O)c1; CN(C)CC(=O)c1c[c]cc(O)c1 + [H]; 112.8
carbamoyl: NC(=O)CC(=O)c1cccc(O)c1; NC(=O)CC(=O)c1c[c]cc(O)c1 + [H]; 112.8
tert-butyl: CC(C)(C)CC(=O)c1cccc(O)c1; CC(C)(C)CC(=O)c1c[c]cc(O)c1 + [H]; 112.9
ethyl: CCCC(=O)c1cccc(O)c1; CCCC(=O)c1c[c]cc(O)c1 + [H]; 112.9
methyl: CCC(=O)c1cccc(O)c1; CCC(=O)c1c[c]cc(O)c1 + [H]; 112.9
vinyl: C=CCC(=O)c1cccc(O)c1; C=CCC(=O)c1c[c]cc(O)c1 + [H]; 112.9
aminomethyl: NCCC(=O)c1cccc(O)c1; NCCC(=O)c1c[c]cc(O)c1 + [H]; 112.9
phenyl: O=C(Cc1ccccc1)c1cccc(O)c1; O=C(Cc1ccccc1)c1c[c]cc(O)c1 + [H]; 113.0
methoxy: COCC(=O)c1cccc(O)c1; COCC(=O)c1c[c]cc(O)c1 + [H]; 113.0
amino: NCC(=O)c1cccc(O)c1; NCC(=O)c1c[c]cc(O)c1 + [H]; 113.0
hydroxymethyl: O=C(CCO)c1cccc(O)c1; O=C(CCO)c1c[c]cc(O)c1 + [H]; 113.1
mercapto: O=C(CS)c1cccc(O)c1; O=C(CS)c1c[c]cc(O)c1 + [H]; 113.1
fluoro: O=C(CF)c1cccc(O)c1; O=C(CF)c1c[c]cc(O)c1 + [H]; 113.1
methylsulfonyl: CS(=O)(=O)CC(=O)c1cccc(O)c1; CS(=O)(=O)CC(=O)c1c[c]cc(O)c1 + [H]; 113.1
chloro: O=C(CCl)c1cccc(O)c1; O=C(CCl)c1c[c]cc(O)c1 + [H]; 113.1
bromo: O=C(CBr)c1cccc(O)c1; O=C(CBr)c1c[c]cc(O)c1 + [H]; 113.2
formyl: O=CCC(=O)c1cccc(O)c1; O=CCC(=O)c1c[c]cc(O)c1 + [H]; 113.2
trifluoromethyl: O=C(CC(F)(F)F)c1cccc(O)c1; O=C(CC(F)(F)F)c1c[c]cc(O)c1 + [H]; 113.2
acetamido: CC(=O)NCC(=O)c1cccc(O)c1; CC(=O)NCC(=O)c1c[c]cc(O)c1 + [H]; 113.2
carboxy: O=C(O)CC(=O)c1cccc(O)c1; O=C(O)CC(=O)c1c[c]cc(O)c1 + [H]; 113.4

## Deprotonation enthalpy

substituent: molecule; product; deprotonation enthalpy (kcal/mol)
cyano: N#Cc1ccc(C=O)[nH]1; N#Cc1ccc(C=O)[n-]1; 326.3
carboxy: O=Cc1ccc(C(=O)O)[nH]1; O=Cc1ccc(C(=O)O)[n-]1; 329.7
trifluoromethyl: O=Cc1ccc(C(F)(F)F)[nH]1; O=Cc1ccc(C(F)(F)F)[n-]1; 330.6
carbamoyl: NC(=O)c1ccc(C=O)[nH]1; NC(=O)c1ccc(C=O)[n-]1; 331.9
bromo: O=Cc1ccc(Br)[nH]1; O=Cc1ccc(Br)[n-]1; 333.3
chloro: O=Cc1ccc(Cl)[nH]1; O=Cc1ccc(Cl)[n-]1; 334.0
fluoro: O=Cc1ccc(F)[nH]1; O=Cc1ccc(F)[n-]1; 334.2
acetamido: CC(=O)Nc1ccc(C=O)[nH]1; CC(=O)Nc1ccc(C=O)[n-]1; 337.1
acetoxy: CC(=O)Oc1ccc(C=O)[nH]1; CC(=O)Oc1ccc(C=O)[n-]1; 337.4
mercapto: O=Cc1ccc(S)[nH]1; O=Cc1ccc(S)[n-]1; 338.3
hydroxy: O=Cc1ccc(O)[nH]1; O=Cc1ccc(O)[n-]1; 338.5
methylthio: CSc1ccc(C=O)[nH]1; CSc1ccc(C=O)[n-]1; 340.0
methoxy: COc1ccc(C=O)[nH]1; COc1ccc(C=O)[n-]1; 340.6
vinyl: C=Cc1ccc(C=O)[nH]1; C=Cc1ccc(C=O)[n-]1; 340.7
benzyl: O=Cc1ccc(Cc2ccccc2)[nH]1; O=Cc1ccc(Cc2ccccc2)[n-]1; 341.8
aminomethyl: NCc1ccc(C=O)[nH]1; NCc1ccc(C=O)[n-]1; 342.7
dimethylamino: CN(C)c1ccc(C=O)[nH]1; CN(C)c1ccc(C=O)[n-]1; 343.4
isopropyl: CC(C)c1ccc(C=O)[nH]1; CC(C)c1ccc(C=O)[n-]1; 344.0
H: O=Cc1ccc[nH]1; O=Cc1ccc[n-]1; 344.8
ethyl: CCc1ccc(C=O)[nH]1; CCc1ccc(C=O)[n-]1; 344.9